**Enthalpies of homolysis of c1cc2ccc3c(c2nn1)CCSCC3, calculated (isolated molecules, 298.15 K, ±3 kJ/mol)**

| bond | radicals formed | enthalpy of homolysis (kJ/mol) |
| --- | --- | --- |
| C-H | [CH]1CSCCc2ccc3ccnnc3c21 + [H] | 369 |
| C-H | [CH]1CSCCc2c1ccc1ccnnc21 + [H] | 369 |
| C-H | [CH]1Cc2ccc3ccnnc3c2CCS1 + [H] | 391 |
| C-H | [CH]1Cc2c(ccc3ccnnc23)CCS1 + [H] | 393 |
| C-H | [c]1cc2ccc3c(c2nn1)CCSCC3 + [H] | 464 |
| C-H | [c]1cnnc2c3c(ccc12)CCSCC3 + [H] | 466 |
| C-H | [c]1cc2ccnnc2c2c1CCSCC2 + [H] | 470 |
| C-H | [c]1cc2c(c3nnccc13)CCSCC2 + [H] | 474 |